**Calculated bond lengths and angles of CC(=O)N(C)C[SiH3] (gas phase, atoms numbered as in the SMILES, hydrogens last)**

bond	length (Å)
C1-C2	1.512
C2=O3	1.223
C2-N4	1.361
N4-C5	1.445
N4-C6	1.460
C6-Si7	1.885

angle	value (degrees)
C1-C2-O3	121.2
C1-C2-N4	117.8
O3-C2-N4	121.0
C2-N4-C5	125.4
C2-N4-C6	118.0
C5-N4-C6	116.6
N4-C6-Si7	111.6